Deprotonation enthalpies of N=C(CC(=O)O)OCC1CC1, computed (isolated molecules, 298.15 K, ±2 kJ/mol):

ion formed	atom	deprotonation enthalpy (kJ/mol)
N=C(CC(=O)[O-])OCC1CC1	O	1402
N=C([CH-]C(=O)O)OCC1CC1	C	1442